Geometry and vibrations of C/C(=C/c1ccc([N+](=O)[O-])cc1)C1CC1, C12H13NO2, calculated (gas phase, Å, at the energy minimum)

Harmonic vibrations (cm^-1): 33, 50, 64, 83, 111, 147, 176, 220, 244, 250, 279, 339, 373, 420, 424, 497, 526, 536, 577, 639, 684, 706, 734, 768, 802, 830, 839, 849, 852, 874, 898, 938, 946, 987, 997, 1034, 1039, 1054, 1061, 1089, 1110, 1124, 1131, 1134, 1183, 1199, 1204, 1228, 1246, 1322, 1340, 1355, 1385, 1414, 1430, 1442, 1471, 1485, 1496, 1515, 1533, 1579, 1644, 1647, 1698, 3030, 3091, 3127, 3129, 3140, 3143, 3150, 3187, 3212, 3231, 3234, 3234, 3244
Zero-point energy: 594.8 kJ/mol
Entropy at 298.15 K (vibrations below 60 cm^-1 counted as 60): 490.1 J/(mol K)
Rotational constants (GHz): 1.518, 0.285, 0.260

28
C12H13NO2
C 0.472 -3.211 1.459
C 0.431 -1.819 0.898
C -0.748 -1.238 0.616
C -1.000 0.131 0.145
C -0.255 1.230 0.588
C -0.538 2.512 0.141
C -1.581 2.689 -0.755
N -1.884 4.041 -1.233
O -2.793 4.167 -2.041
O -1.210 4.963 -0.796
C -2.355 1.630 -1.203
C -2.062 0.357 -0.739
C 1.767 -1.195 0.687
C 2.106 -0.427 -0.555
C 2.682 -1.799 -0.350
H 1.001 -3.214 2.413
H -0.527 -3.611 1.619
H 1.018 -3.881 0.794
H -1.640 -1.844 0.739
H 0.544 1.080 1.298
H 0.026 3.367 0.479
H -3.164 1.812 -1.893
H -2.659 -0.481 -1.073
H 2.266 -0.878 1.596
H 2.764 0.424 -0.460
H 1.333 -0.322 -1.301
H 3.731 -1.891 -0.114
H 2.277 -2.595 -0.957